**Computed bonds broken and formed (gas phase, 298.15 K, bond dissociation enthalpies in kcal/mol, ±0.5 kcal/mol)**

CC(C)CC(N)CS + BrBr → CC(C)CBr + NC(Br)CS; broken C-C in CC(C)CC(N)CS 81.1, Br-Br in BrBr 46.0; formed C-Br in CC(C)CBr 71.8, C-Br in NC(Br)CS 68.2; ΔH 127.1 - 140.0 = -12.9 kcal/mol